Calculated positions (Å) and forces (eV/Å, ±0.009), distorted molecules. Atoms in the order of the SMILES, hydrogens last

## C/C=C/[C@@H](O)Cc1ccccc1

Energy above the relaxed shape: 6.276 eV

atom x y z Fx Fy Fz
C1 0.625 1.400 -4.569 -0.990 1.460 7.385
C2 0.464 0.477 -3.094 15.460 -3.387 -17.153
C3 -0.247 0.765 -2.254 -11.810 2.826 13.784
C4 -0.317 -0.080 -0.991 4.969 1.766 0.644
O5 0.767 -1.108 -1.022 -1.831 0.910 1.292
C6 -0.109 0.844 0.305 -5.838 -2.960 -1.756
C7 -0.073 0.092 1.527 -1.714 -1.485 2.670
C8 1.059 -0.418 2.208 -2.482 1.871 -2.387
C9 0.798 -1.151 3.363 8.335 0.547 -2.323
C10 -0.349 -1.443 3.874 0.306 1.667 -1.843
C11 -1.418 -0.983 3.297 -4.660 0.878 -1.500
C12 -1.284 -0.281 2.148 -4.266 2.846 -2.166
H13 1.574 1.887 -4.635 0.356 0.279 0.130
H14 -0.245 2.051 -4.527 0.347 0.545 -0.046
H15 0.454 0.772 -5.271 -0.672 -4.170 -4.885
H16 1.361 -0.303 -3.058 -2.309 1.550 0.222
H17 -1.076 1.448 -2.409 0.090 0.387 0.389
H18 -1.199 -0.511 -0.954 -4.305 -2.468 0.273
H19 0.662 -1.508 -0.125 0.361 0.211 -1.088
H20 0.743 1.138 0.036 6.979 3.420 -1.449
H21 -0.895 1.579 0.147 0.116 0.280 0.771
H22 1.932 -0.093 1.632 0.703 -0.853 1.294
H23 1.790 -1.505 3.665 -0.713 -0.459 1.102
H24 -0.503 -2.012 4.594 -0.466 -4.966 6.692
H25 -2.426 -1.220 3.680 0.685 0.265 -0.243
H26 -2.406 0.146 1.800 3.349 -0.959 0.195

Bond to hydrogen, length, relaxed length, force on H away from its neighbour:
C1–H13 1.069 1.091 0.435
C1–H14 1.087 1.088 0.047
C1–H15 0.957 1.091 6.438
C2–H16 1.189 1.082 -2.751
C3–H17 1.085 1.085 0.119
C4–H18 0.982 1.099 4.958
O5–H19 0.988 0.962 -1.112
C6–H20 0.941 1.090 7.805
C6–H21 1.088 1.092 -0.007
C8–H22 1.095 1.082 -0.373
C9–H23 1.096 1.081 -0.193
C10–H24 0.931 1.081 8.292
C11–H25 1.104 1.081 -0.767
C12–H26 1.250 1.082 -3.388

## CC[C@@H](CC=O)c1ccncc1

Energy above the relaxed shape: 6.766 eV

atom x y z Fx Fy Fz
C1 1.078 1.687 1.667 0.378 -2.481 -8.170
C2 0.051 0.516 1.702 11.622 -3.769 0.819
C3 0.259 -0.514 0.502 4.950 2.556 2.088
C4 -0.503 -1.641 0.814 -6.590 -8.727 -1.063
C5 -0.147 -2.835 1.940 14.272 17.703 -2.618
O6 0.977 -2.538 2.553 -4.716 -2.420 -1.904
C7 -0.058 0.113 -0.785 -2.587 0.519 -1.617
C8 -1.399 0.570 -1.138 1.892 0.119 3.494
C9 -1.574 1.255 -2.267 -0.167 -0.923 -4.614
N10 -0.723 1.225 -3.326 3.469 -0.470 0.313
C11 0.584 0.689 -3.104 -5.634 1.512 2.449
C12 0.848 0.197 -1.812 3.663 -1.454 -1.533
H13 0.926 2.453 2.241 -0.540 3.774 4.235
H14 0.890 2.412 0.538 0.341 -2.313 2.729
H15 2.137 1.371 1.476 -1.018 0.247 0.831
H16 0.343 -0.081 2.648 -1.039 0.871 -1.322
H17 -0.803 0.851 1.685 -9.055 3.149 0.089
H18 1.452 -0.883 0.471 -2.961 1.139 0.226
H19 -0.589 -2.354 -0.220 0.201 1.558 2.399
H20 -1.717 -1.510 0.985 2.872 0.298 -0.371
H21 -0.641 -3.522 2.124 -8.535 -11.765 2.924
H22 -2.217 0.700 -0.432 0.275 -0.725 0.275
H23 -2.549 1.468 -2.695 -0.280 0.689 0.972
H24 1.207 0.733 -3.935 1.186 -0.191 -1.007
H25 1.904 -0.308 -1.732 -1.997 1.104 0.380

Bond to hydrogen, length, relaxed length, force on H away from its neighbour:
C1–H13 0.969 1.089 5.576
C1–H14 1.355 1.090 -3.559
C1–H15 1.122 1.090 -1.172
C2–H16 1.156 1.090 -1.794
C2–H17 0.918 1.093 9.576
C3–H18 1.249 1.093 -3.170
C4–H19 1.259 1.096 -2.866
C4–H20 1.233 1.094 -2.848
C5–H21 0.866 1.105 14.824
C8–H22 1.088 1.082 -0.115
C9–H23 1.086 1.082 0.003
C11–H24 1.040 1.083 1.508
C12–H25 1.173 1.082 -2.247

## C=CO[C@@H](/C=C\C(F)(F)F)[S@](C)=O

Energy above the relaxed shape: 0.453 eV

atom x y z Fx Fy Fz
C1 0.638 0.497 -2.833 -0.178 0.100 1.500
C2 0.856 -0.755 -2.437 -0.298 0.056 0.140
O3 0.754 -1.229 -1.162 0.418 -0.906 -0.002
C4 0.589 -0.311 -0.133 0.744 2.328 -0.525
C5 -0.840 0.089 0.011 -0.066 1.404 0.890
C6 -1.339 1.202 0.625 0.180 -2.178 -0.823
C7 -0.599 2.372 1.177 -0.544 0.124 -0.199
F8 -1.133 3.467 0.592 0.371 0.149 0.168
F9 -0.823 2.507 2.498 0.661 -0.046 -0.669
F10 0.720 2.376 0.898 -0.818 0.099 0.608
S11 1.228 -1.062 1.440 1.494 -1.944 -2.848
C12 0.128 -2.450 1.422 -2.120 0.260 2.414
O13 0.849 -0.206 2.507 -1.048 2.008 2.451
H14 0.677 0.683 -3.862 0.173 0.403 -1.188
H15 0.383 1.315 -2.142 0.121 -0.543 -0.533
H16 1.093 -1.570 -3.110 -0.049 0.169 0.051
H17 1.275 0.599 -0.331 -1.000 -1.397 0.561
H18 -1.525 -0.662 -0.358 -0.192 0.097 -0.001
H19 -2.427 1.241 0.693 0.382 0.391 0.160
H20 0.414 -3.096 2.287 -0.157 0.494 -0.703
H21 0.144 -3.003 0.526 0.244 -0.528 -1.120
H22 -0.945 -2.069 1.632 1.683 -0.539 -0.329

Bond to hydrogen, length, relaxed length, force on H away from its neighbour:
C1–H14 1.046 1.078 1.246
C1–H15 1.101 1.078 -0.766
C2–H16 1.083 1.079 -0.170
C4–H17 1.157 1.088 -1.788
C5–H18 1.081 1.083 0.055
C6–H19 1.091 1.081 -0.357
C12–H20 1.117 1.087 -0.870
C12–H21 1.053 1.087 1.234
C12–H22 1.158 1.089 -1.797